**Bond dissociation enthalpies of CC(C)(C)C1CCN(CO)CC1, computed (gas phase, 298.15 K, ±2 kJ/mol)**

bond  radicals formed                 bond dissociation enthalpy (kJ/mol)
C-N   CC(C)(C)C1CC[N]CC1 + [CH2]O     345.1
C-C   C[C](C)C + OCN1CC[CH]CC1        350.3
C-C   [CH3] + C[C](C)C1CCN(CO)CC1     358.9
C-O   [CH2]N1CCC(C(C)(C)C)CC1 + [OH]  377.6
C-H   CC(C)(C)C1C[CH]N(CO)CC1 + [H]   382.6
C-H   CC(C)(C)C1CCN([CH]O)CC1 + [H]   392.8
C-H   CC(C)(C)[C]1CCN(CO)CC1 + [H]    408.4
C-H   CC(C)(C)C1[CH]CN(CO)CC1 + [H]   419.3
C-H   [CH2]C(C)(C)C1CCN(CO)CC1 + [H]  425.4
O-H   CC(C)(C)C1CCN(C[O])CC1 + [H]    438.3